Reaction enthalpies from bond strengths (calculated, isolated molecules, 298.15 K, bond dissociation enthalpies in kcal/mol, ±0.5 kcal/mol)

CC(=O)c1ccccc1S + F (hydrogen fluoride) -> CF (fluoromethane) + O=Cc1ccccc1S: ΔH 18.5 kcal/mol
  broken: C-C in CC(=O)c1ccccc1S 83.5, F-H in F (hydrogen fluoride) 136.3
  formed: C-F in CF (fluoromethane) 110.3, C-H in O=Cc1ccccc1S 91.0